Enthalpies of homolysis (calculated, gas phase, 298.15 K, some bonds left out, from a machine-learned potential, ±0.5 kcal/mol)

**N#CC1CCCC1Cc1ccccc1**

bond,radicals formed,enthalpy of homolysis (kcal/mol)
C-C,N#CC1[CH]CCC1 + [CH2]c1ccccc1 (benzyl radical),76.9
C-H,N#C[C]1CCCC1Cc1ccccc1 + [H] (hydrogen atom),88.7
C-H,N#CC1CCCC1[CH]c1ccccc1 + [H] (hydrogen atom),89.4
C-H,N#CC1CCC[C]1Cc1ccccc1 + [H] (hydrogen atom),96.2
C-H,N#CC1C[CH]CC1Cc1ccccc1 + [H] (hydrogen atom),97.1
C-H,N#CC1CC[CH]C1Cc1ccccc1 + [H] (hydrogen atom),97.2
C-H,N#CC1[CH]CCC1Cc1ccccc1 + [H] (hydrogen atom),98.0
C-C,[CH2]C1CCCC1C#N + [c]1ccccc1 (phenyl radical),104.2
C-H,N#CC1CCCC1Cc1[c]cccc1 + [H] (hydrogen atom),112.3
C-H,N#CC1CCCC1Cc1c[c]ccc1 + [H] (hydrogen atom),112.7
C-H,N#CC1CCCC1Cc1cc[c]cc1 + [H] (hydrogen atom),112.9
C-C,[C]#N + [CH]1CCCC1Cc1ccccc1,119.9

**N#CC1CCCC1Cl**

bond,radicals formed,enthalpy of homolysis (kcal/mol)
C-Cl,N#CC1[CH]CCC1 + [Cl] (chlorine atom),82.6
C-H,N#C[C]1CCCC1Cl + [H] (hydrogen atom),88.7
C-H,N#CC1CC[CH]C1Cl + [H] (hydrogen atom),96.2
C-H,N#CC1CCC[C]1Cl + [H] (hydrogen atom),96.2
C-H,N#CC1C[CH]CC1Cl + [H] (hydrogen atom),97.3
C-H,N#CC1[CH]CCC1Cl + [H] (hydrogen atom),98.3
C-C,[C]#N + ClC1[CH]CCC1,115.2

**N#CC1CCCC1ON=O**

bond,radicals formed,enthalpy of homolysis (kcal/mol)
N-O,N#CC1CCCC1[O] + [N]=O,40.3
C-O,N#CC1[CH]CCC1 + [O]N=O,58.4
C-H,N#C[C]1CCCC1ON=O + [H] (hydrogen atom),89.6
C-H,N#CC1C[CH]CC1ON=O + [H] (hydrogen atom),97.3
C-H,N#CC1CC[CH]C1ON=O + [H] (hydrogen atom),97.6
C-H,N#CC1[CH]CCC1ON=O + [H] (hydrogen atom),98.3
C-C,[C]#N + O=NOC1[CH]CCC1,116.7

**N#CC1CCCC1OP(=O)(O)O**

bond,radicals formed,enthalpy of homolysis (kcal/mol)
C-H,N#C[C]1CCCC1OP(=O)(O)O + [H] (hydrogen atom),90.8
C-O,N#CC1[CH]CCC1 + [O]P(=O)(O)O,94.5
C-H,N#CC1C[CH]CC1OP(=O)(O)O + [H] (hydrogen atom),97.1
C-H,N#CC1CCC[C]1OP(=O)(O)O + [H] (hydrogen atom),97.6
C-H,N#CC1CC[CH]C1OP(=O)(O)O + [H] (hydrogen atom),97.6
C-H,N#CC1[CH]CCC1OP(=O)(O)O + [H] (hydrogen atom),97.7
O-P,N#CC1CCCC1[O] + O=[P](O)O,114.5
O-H,N#CC1CCCC1OP([O])(=O)O + [H] (hydrogen atom),116.9
C-C,[C]#N + O=P(O)(O)OC1[CH]CCC1,119.8
O-P,N#CC1CCCC1O[P](=O)O + [OH] (hydroxyl radical),124.9

**N#CC1CCCC1O[N+](=O)[O-]**

bond,radicals formed,enthalpy of homolysis (kcal/mol)
N-O,N#CC1CCCC1[O] + O=[N+][O-],40.0
C-O,N#CC1[CH]CCC1 + [O][N+](=O)[O-],81.2
C-H,N#C[C]1CCCC1O[N+](=O)[O-] + [H] (hydrogen atom),90.1
C-H,N#CC1C[CH]CC1O[N+](=O)[O-] + [H] (hydrogen atom),97.6
C-H,N#CC1CC[CH]C1O[N+](=O)[O-] + [H] (hydrogen atom),97.6
C-H,N#CC1[CH]CCC1O[N+](=O)[O-] + [H] (hydrogen atom),98.9
C-C,[C]#N + O=[N+]([O-])OC1[CH]CCC1,115.6

**N#CC1CCCC1S**

bond,radicals formed,enthalpy of homolysis (kcal/mol)
C-S,N#CC1[CH]CCC1 + [SH] (sulfanyl radical),72.6
C-H,N#C[C]1CCCC1S + [H] (hydrogen atom),87.9
S-H,N#CC1CCCC1[S] + [H] (hydrogen atom),88.1
C-H,N#CC1CCC[C]1S + [H] (hydrogen atom),92.2
C-H,N#CC1CC[CH]C1S + [H] (hydrogen atom),96.5
C-H,N#CC1C[CH]CC1S + [H] (hydrogen atom),97.2
C-H,N#CC1[CH]CCC1S + [H] (hydrogen atom),97.9
C-C,[C]#N + SC1[CH]CCC1,117.2

**N#CC1CCCC1[N+](=O)[O-]**

bond,radicals formed,enthalpy of homolysis (kcal/mol)
C-N,N#CC1[CH]CCC1 + O=[N+][O-],58.4
C-H,N#C[C]1CCCC1[N+](=O)[O-] + [H] (hydrogen atom),89.5
C-H,N#CC1CCC[C]1[N+](=O)[O-] + [H] (hydrogen atom),94.7
C-H,N#CC1CC[CH]C1[N+](=O)[O-] + [H] (hydrogen atom),97.1
C-H,N#CC1C[CH]CC1[N+](=O)[O-] + [H] (hydrogen atom),98.0
C-H,N#CC1[CH]CCC1[N+](=O)[O-] + [H] (hydrogen atom),98.6
C-C,[C]#N + O=[N+]([O-])C1[CH]CCC1,114.9

**NC(=O)C1CCCC1Br**

bond,radicals formed,enthalpy of homolysis (kcal/mol)
C-Br,NC(=O)C1[CH]CCC1 + [Br] (bromine atom),69.7
C-C,N[C]=O + BrC1[CH]CCC1,81.2
C-H,NC(=O)[C]1CCCC1Br + [H] (hydrogen atom),89.4
C-H,NC(=O)C1CC[CH]C1Br + [H] (hydrogen atom),94.7
C-H,NC(=O)C1CCC[C]1Br + [H] (hydrogen atom),95.5
C-H,NC(=O)C1[CH]CCC1Br + [H] (hydrogen atom),97.4
C-H,NC(=O)C1C[CH]CC1Br + [H] (hydrogen atom),97.9
C-N,[NH2] (amino radical) + O=[C]C1CCCC1Br,99.5
N-H,[NH]C(=O)C1CCCC1Br + [H] (hydrogen atom),112.5